## Conformers, calculated (gas phase, atoms numbered as in the SMILES, hydrogens last, machine-learned potential, ±0.1 kcal/mol)

### C=C(N)/C=C/Br

conformer,shape,relative energy (kcal/mol)
1,C1-C2-N3-H9 138°; C1-C2-C4-C5 169°,0.00
2,C1-C2-N3-H9 -142°; C1-C2-C4-C5 42°,2.06
3,C1-C2-N3-H9 25°; C1-C2-C4-C5 42°,2.99
4,C1-C2-N3-H9 -121°; C1-C2-C4-C5 180°,4.97

### C=C(N)/C=C\Br

conformer,shape,relative energy (kcal/mol)
1,C1-C2-N3-H9 -19°; C1-C2-C4-C5 176°,0.00
2,C1-C2-N3-H9 141°; C1-C2-C4-C5 -45°,1.34
3,C1-C2-N3-H9 -151°; C1-C2-C4-C5 -40°,2.45

### C=C(N)/C=C\C#N

conformer,shape,relative energy (kcal/mol)
1,C1-C2-N3-H10 154°; C1-C2-C4-C5 -177°,0.00
2,C1-C2-N3-H10 -141°; C1-C2-C4-C5 38°,2.65

### C=C(N)/C=C/C(=O)O

conformer,shape,relative energy (kcal/mol)
1,C1-C2-N3-H11 -14°; C1-C2-C4-C5 -172°; C4-C5-C6-O7 2°; C5-C6-O8-H15 180°,0.00
2,C1-C2-N3-H11 142°; C1-C2-C4-C5 172°; C4-C5-C6-O7 180°; C5-C6-O8-H15 180°,0.31
3,C1-C2-N3-H11 15°; C1-C2-C4-C5 -34°; C4-C5-C6-O7 2°; C5-C6-O8-H15 180°,2.71
4,C1-C2-N3-H11 20°; C1-C2-C4-C5 28°; C4-C5-C6-O7 180°; C5-C6-O8-H15 -179°,3.81
5,C1-C2-N3-H11 -121°; C1-C2-C4-C5 180°; C4-C5-C6-O7 0°; C5-C6-O8-H15 180°,4.93